Computed electron affinities of radicals (gas phase, 298.15 K, ±0.7 kcal/mol)

radical: anion | electron affinity (kcal/mol)
O=C1OC(Cc2ccccc2)C[C]1O: O=C1OC(Cc2ccccc2)C[C-]1O | 30.7
CC(C)(C)c1cccc(C(=O)N[CH]S(C)(=O)=O)c1: CC(C)(C)c1cccc(C(=O)N[CH-]S(C)(=O)=O)c1 | 47.5
[CH2]S(=O)(=O)CNC(=O)c1cccc(C(C)(C)C)c1: [CH2-]S(=O)(=O)CNC(=O)c1cccc(C(C)(C)C)c1 | 59.1
[O]C1CC(Cc2ccccc2)OC1=O: O=C1OC(Cc2ccccc2)CC1[O-] | 63.2
CC(C)(C)c1cccc(C(=O)[N]CS(C)(=O)=O)c1: CC(C)(C)c1cccc(C(=O)[N-]CS(C)(=O)=O)c1 | 85.8